**Computed reaction energies (isolated molecules, 298.15 K, ±3 kJ/mol)**

| reaction | type | reaction enthalpy (kJ/mol) |
| --- | --- | --- |
| NNCc1c(C=NO)cc(C(N)=O)nc1N + [H][H] = NNCc1c(CNO)cc(C(N)=O)nc1N | hydrogenation of the C=N bond | -51 |
| COC(C)=NCNC(C)=O + C = CC + COC=NCNC(C)=O | exchange of groups with methane | 32 |